**Bond strengths of CSCOC(=O)n1cnnc1NN (calculated, isolated molecules, 298.15 K, some bonds left out, from a machine-learned potential, ±2 kJ/mol)**

| bond | radicals formed | bond dissociation enthalpy (kJ/mol) |
| --- | --- | --- |
| N-N | CSCOC(=O)n1cnnc1[NH] + amino radical ([NH2]) | 237.2 |
| C-S | C[S] + [CH2]OC(=O)n1cnnc1NN | 306.1 |
| C-S | methyl radical ([CH3]) + NNc1nncn1C(=O)OC[S] | 310.5 |
| N-H | CSCOC(=O)n1cnnc1[N]N + hydrogen atom ([H]) | 327.1 |
| N-H | CSCOC(=O)n1cnnc1N[NH] + hydrogen atom ([H]) | 351.0 |
| C-N | CSCOC(=O)n1[c]nnc1 + [NH]N | 398.1 |
| C-H | CS[CH]OC(=O)n1cnnc1NN + hydrogen atom ([H]) | 399.5 |
| C-H | [CH2]SCOC(=O)n1cnnc1NN + hydrogen atom ([H]) | 402.6 |
| C-O | CSC[O] + NNc1nncn1[C]=O | 419.1 |
| C-H | CSCOC(=O)n1[c]nnc1NN + hydrogen atom ([H]) | 497.2 |